# Calculated conformers (gas phase, atoms numbered as in the SMILES, hydrogens last, from a machine-learned potential, ±0.4 kJ/mol)

## CC(=O)ON1C[C@H](C=O)CC1=O

conformer: shape, ΔE (kJ/mol)
- 1: C1-C2-O4-N5 -173°; C2-O4-N5-C6 -81°; C6-C7-C8-O9 13°, 0.0
- 2: C1-C2-O4-N5 176°; C2-O4-N5-C6 89°; C6-C7-C8-O9 -136°, 7.4
- 3: C1-C2-O4-N5 -175°; C2-O4-N5-C6 -109°; C6-C7-C8-O9 1°, 7.6
- 4: C1-C2-O4-N5 174°; C2-O4-N5-C6 97°; C6-C7-C8-O9 133°, 9.5
- 5: C1-C2-O4-N5 -174°; C2-O4-N5-C6 -116°; C6-C7-C8-O9 118°, 10.2

## CC(=O)ON1C[C@H](CN)CC1=O

- 1: C1-C2-O4-N5 173°; C2-O4-N5-C6 84°; C6-C7-C8-N9 63°; C7-C8-N9-H21 -165°, 0.0
- 2: C1-C2-O4-N5 175°; C2-O4-N5-C6 93°; C6-C7-C8-N9 -61°; C7-C8-N9-H21 53°; hydrogen bond N9-H···O3 2.29 Å, 2.1
- 3: C1-C2-O4-N5 -175°; C2-O4-N5-C6 -110°; C6-C7-C8-N9 58°; C7-C8-N9-H21 67°, 3.9
- 4: C1-C2-O4-N5 175°; C2-O4-N5-C6 103°; C6-C7-C8-N9 -178°; C7-C8-N9-H21 -74°, 4.4
- 5: C1-C2-O4-N5 -175°; C2-O4-N5-C6 -105°; C6-C7-C8-N9 180°; C7-C8-N9-H21 173°, 6.5

## CC(=O)ON1C[C@H](CO)CC1=O

- 1: C1-C2-O4-N5 173°; C2-O4-N5-C6 84°; C6-C7-C8-O9 64°; C7-C8-O9-H21 -165°, 0.0
- 2: C1-C2-O4-N5 172°; C2-O4-N5-C6 84°; C6-C7-C8-O9 61°; C7-C8-O9-H21 72°, 3.4
- 3: C1-C2-O4-N5 174°; C2-O4-N5-C6 101°; C6-C7-C8-O9 -178°; C7-C8-O9-H21 174°, 4.4
- 4: C1-C2-O4-N5 -174°; C2-O4-N5-C6 -95°; C6-C7-C8-O9 -61°; C7-C8-O9-H21 -177°, 4.4
- 5: C1-C2-O4-N5 -174°; C2-O4-N5-C6 -107°; C6-C7-C8-O9 179°; C7-C8-O9-H21 178°, 7.6

## CC(=O)ON1C[C@H](Cc2ccccc2)CC1=O

- 1: C1-C2-O4-N5 177°; C2-O4-N5-C6 95°; C6-C7-C8-C9 62°; C7-C8-C9-C10 -101°, 0.0
- 2: C1-C2-O4-N5 172°; C2-O4-N5-C6 83°; C6-C7-C8-C9 -179°; C7-C8-C9-C10 105°, 2.7
- 3: C1-C2-O4-N5 -175°; C2-O4-N5-C6 -114°; C6-C7-C8-C9 60°; C7-C8-C9-C10 -101°, 4.5
- 4: C1-C2-O4-N5 -174°; C2-O4-N5-C6 -93°; C6-C7-C8-C9 179°; C7-C8-C9-C10 -74°, 4.9
- 5: C1-C2-O4-N5 -173°; C2-O4-N5-C6 -94°; C6-C7-C8-C9 -62°; C7-C8-C9-C10 -89°, 7.0

## CC(=O)ON1C[C@H](c2ccccc2)CC1=O

- 1: C1-C2-O4-N5 175°; C2-O4-N5-C6 107°; C6-C7-C8-C9 -40°, 0.0
- 2: C1-C2-O4-N5 -174°; C2-O4-N5-C6 -108°; C6-C7-C8-C9 -63°, 2.0
- 3: C1-C2-O4-N5 -173°; C2-O4-N5-C6 -93°; C6-C7-C8-C9 -151°, 5.2
- 4: C1-C2-O4-N5 0°; C2-O4-N5-C6 -135°; C6-C7-C8-C9 -60°, 10.9

## CC(C)(C)[C@H]1CC(=O)N(C=O)C1

- 1: C1-C2-C5-C6 -60°; C7-N9-C10-O11 177°, 0.0
- 2: C1-C2-C5-C6 62°; C7-N9-C10-O11 -180°, 1.7
- 3: C1-C2-C5-C6 -60°; C7-N9-C10-O11 -2°, 33.5